## Isomers (computed, isolated molecules, 298.15 K)

### C6H7F3O (±1.9 kJ/mol)

isomer,enthalpy above the lowest of these (kJ/mol)
CC(=O)/C(C)=C/C(F)(F)F,0
FC(F)(F)O[C@@H]1C=CCC1,1
O=CC/C=C/CC(F)(F)F,23
C/C=C/C=C\OC(F)(F)F,52
C=COC/C=C/C(F)(F)F,105

### C9H12BrNO (±2 kJ/mol)

isomer,enthalpy above the lowest of these (kJ/mol)
Cc1ccc(C[C@@](N)(O)Br)cc1,0
Cc1ccc([C@@](N)(O)CBr)cc1,11
N[C@@](O)(CBr)Cc1ccccc1,15
OCCC[C@@H](Br)c1ccncc1,74
COc1ccc([C@@H](N)CBr)cc1,85
CO[C@@H](Br)CCc1ccncc1,90

### C11H16N4O6S2 (±1.4 kJ/mol)

isomer,enthalpy above the lowest of these (kJ/mol)
CS(=O)(=O)[C@@H]1S[C@@H](N)C[C@@]1(C(=O)O)C(=O)[C@H](O)Cc1cnn[nH]1,0
CS(=O)(=O)[C@@H]1S[C@H](N)C[C@@]1(C(=O)O)C(=O)[C@@H](O)Cc1cnn[nH]1,8
CS(=O)(=O)[C@@H]1S[C@@H](N)C[C@@]1(C(=O)O)C(=O)[C@@H](O)Cc1cnn[nH]1,9
CS(=O)(=O)[C@@H]1S[C@@H](N)C[C@]1(C(=O)O)C(=O)[C@@H](O)Cc1cnn[nH]1,11

### C6H9NO2 (±0.8 kJ/mol)

isomer,enthalpy above the lowest of these (kJ/mol)
O=C1CC[C@@H]([C@H]2CO2)N1,0
O=C1CC[C@@H]([C@@H]2CO2)N1,0

### C6H9F3N2O2 (±2 kJ/mol)

isomer,enthalpy above the lowest of these (kJ/mol)
CN(CC(N)=O)C(=O)CC(F)(F)F,0
COCC[C@@](N)(C#N)OC(F)(F)F,170
COC[C@@](N)(C#N)COC(F)(F)F,175
O=[N+]([O-])N[C@@H]1CCC[C@H]1C(F)(F)F,359

### C8H7BrS (±0.8 kJ/mol)

isomer,enthalpy above the lowest of these (kJ/mol)
Br/C=C\C=C\c1cccs1,0
Br/C=C/C=C/c1cccs1,2
Br/C=C\C=C/c1cccs1,10
Br/C=C/C=C\c1cccs1,12

### C7H8O3 (±1.9 kJ/mol)

isomer,enthalpy above the lowest of these (kJ/mol)
C=C/C=C/C(=O)C(=O)OC,0
O=CC/C=C/C(=O)CC=O,9
C#CC[C@@H]1O[C@H]1C(=O)OC,160

### C10H10N2O3 (±1 kJ/mol)

isomer,enthalpy above the lowest of these (kJ/mol)
O=C(O)C[C@@H]1C(=O)N[C@@H]1c1ccncc1,0
O=C(O)C[C@@H]1C(=O)N[C@H]1c1ccncc1,2